Tautomers (computed, isolated molecules, 298.15 K, ±0.02 eV)

tautomer A	tautomer B	ΔH (A to B) (eV)	ΔG (A to B) (eV)
O=C(OCS)C(O)[N+](=O)[O-]	O=C(OCS)C(O)=[N+]([O-])O	0.283	0.328
O=C(OCS)C(O)[N+](=O)[O-]	O=C(C(O)OCS)[N+](=O)[O-]	0.777	0.764
O=C(OCS)C(O)[N+](=O)[O-]	O=[N+]([O-])C(O)=C(O)OCS	0.650	0.699
O=C(OCS)C(O)c1ccccc1	O=C(c1ccccc1)C(O)OCS	0.546	0.529
O=C(OCS)C(O)c1ccccc1	OC(OCS)=C(O)c1ccccc1	1.065	1.038